**Bond strengths (computed, gas phase, 298.15 K, ±0.5 kcal/mol)**

**CC(=O)OC1CCCC1C(C)(C)C**

bond: radicals formed; bond dissociation enthalpy (kcal/mol)
- C-C: methyl radical ([CH3]) + CC(C)(C)C1CCCC1O[C]=O; 93.4
- C-O: acetyl radical (C[C]=O) + CC(C)(C)C1CCCC1[O]; 99.1
- C-O: CC([O])=O + CC(C)(C)C1[CH]CCC1; 88.1
- C-C: CC(=O)OC1[CH]CCC1 + tert-butyl radical (C[C](C)C); 83.9
- C-C: C[C](C)C1CCCC1OC(C)=O + methyl radical ([CH3]); 87.0
- C-H: [CH2]C(=O)OC1CCCC1C(C)(C)C + hydrogen atom ([H]); 98.4
- C-H: CC(=O)O[C]1CCCC1C(C)(C)C + hydrogen atom ([H]); 97.7
- C-H: CC(=O)OC1[CH]CCC1C(C)(C)C + hydrogen atom ([H]); 98.0
- C-H: CC(=O)OC1C[CH]CC1C(C)(C)C + hydrogen atom ([H]); 98.0
- C-H: CC(=O)OC1CC[CH]C1C(C)(C)C + hydrogen atom ([H]); 97.1
- C-H: CC(=O)OC1CCC[C]1C(C)(C)C + hydrogen atom ([H]); 95.2
- C-H: [CH2]C(C)(C)C1CCCC1OC(C)=O + hydrogen atom ([H]); 102.2

**CC(=O)Oc1ccccc1Cl**

- C-C: methyl radical ([CH3]) + O=[C]Oc1ccccc1Cl; 94.8
- C-O: acetyl radical (C[C]=O) + [O]c1ccccc1Cl; 75.9
- C-O: CC([O])=O + Clc1[c]cccc1; 100.6
- C-Cl: CC(=O)Oc1[c]cccc1 + chlorine atom ([Cl]); 97.2
- C-H: [CH2]C(=O)Oc1ccccc1Cl + hydrogen atom ([H]); 98.8
- C-H: CC(=O)Oc1[c]cccc1Cl + hydrogen atom ([H]); 114.7
- C-H: CC(=O)Oc1c[c]ccc1Cl + hydrogen atom ([H]); 113.6
- C-H: CC(=O)Oc1cc[c]cc1Cl + hydrogen atom ([H]); 113.5
- C-H: CC(=O)Oc1ccc[c]c1Cl + hydrogen atom ([H]); 114.5